Computed conformers (isolated molecules, atoms numbered as in the SMILES, hydrogens last, machine-learned potential, ±0.4 kJ/mol):

CO/C(=C\Br)[C@]1(C(C)=O)CCCNC1

| conformer | shape | energy above the lowest (kJ/mol) |
| --- | --- | --- |
| 1 | C1-O2-C3-C4 -56°; O2-C3-C6-C7 52°; C3-C6-C7-C8 42°; C3 on C6 axial; C7 on C6 equatorial | 0.00 |
| 2 | C1-O2-C3-C4 68°; O2-C3-C6-C7 49°; C3-C6-C7-C8 -107°; C3 on C6 axial; C7 on C6 equatorial | 6.79 |
| 3 | C1-O2-C3-C4 -97°; O2-C3-C6-C7 -93°; C3-C6-C7-C8 -77°; C3 on C6 axial; C7 on C6 equatorial | 7.13 |
| 4 | C1-O2-C3-C4 -51°; O2-C3-C6-C7 59°; C3-C6-C7-C8 -90°; C3 on C6 axial; C7 on C6 equatorial | 8.84 |
| 5 | C1-O2-C3-C4 -66°; O2-C3-C6-C7 -70°; C3-C6-C7-C8 91°; C3 on C6 axial; C7 on C6 equatorial | 13.79 |

COC(CCl)(OC)C1CC1

| conformer | shape | energy above the lowest (kJ/mol) |
| --- | --- | --- |
| 1 | C1-O2-C3-C4 -177°; O2-C3-C4-Cl5 -172°; O2-C3-O6-C7 61°; O2-C3-C8-C9 162° | 0.00 |
| 2 | C1-O2-C3-C4 177°; O2-C3-C4-Cl5 -67°; O2-C3-O6-C7 -55°; O2-C3-C8-C9 -166° | 3.58 |
| 3 | C1-O2-C3-C4 62°; O2-C3-C4-Cl5 -80°; O2-C3-O6-C7 -61°; O2-C3-C8-C9 26° | 9.75 |
| 4 | C1-O2-C3-C4 -168°; O2-C3-C4-Cl5 173°; O2-C3-O6-C7 -62°; O2-C3-C8-C9 -52° | 15.34 |
| 5 | C1-O2-C3-C4 174°; O2-C3-C4-Cl5 41°; O2-C3-O6-C7 -58°; O2-C3-C8-C9 59° | 21.37 |

CC[C@H]1C[C@]2(OC)OCSC[C@]2(C(=O)OC)CC[C@@H]1C#N

| conformer | shape | energy above the lowest (kJ/mol) |
| --- | --- | --- |
| 1 | C1-C2-C3-C4 69°; C4-C5-O6-C7 -59°; C11-C12-C13-O14 -170°; C12-C13-O15-C16 179°; C4 on C5 equatorial; O6 on C5 axial; C13 on C12 equatorial; C17 on C12 axial | 0.00 |
| 2 | C1-C2-C3-C4 57°; C4-C5-O6-C7 -58°; C11-C12-C13-O14 -172°; C12-C13-O15-C16 -180°; C4 on C5 equatorial; O6 on C5 axial; C13 on C12 equatorial; C17 on C12 axial | 4.18 |
| 3 | C1-C2-C3-C4 -64°; C4-C5-O6-C7 -59°; C11-C12-C13-O14 -3°; C12-C13-O15-C16 180°; C4 on C5 equatorial; O6 on C5 axial; C13 on C12 equatorial; C17 on C12 axial | 4.49 |
| 4 | C1-C2-C3-C4 174°; C4-C5-O6-C7 -59°; C11-C12-C13-O14 -3°; C12-C13-O15-C16 -179°; C4 on C5 equatorial; O6 on C5 axial; C13 on C12 equatorial; C17 on C12 axial | 12.69 |
| 5 | C1-C2-C3-C4 -62°; C4-C5-O6-C7 -55°; C11-C12-C13-O14 -169°; C12-C13-O15-C16 177° | 22.39 |